Relaxed molecules: computed positions (Å); atoms in the order of the SMILES, hydrogens last

**CC(=O)NC1=C[C@@H]1O**

Angles: C1–C2–O3 124°, C1–C2–N4 117°, O3–C2–N4 119°, C2–N4–C5 126°, N4–C5–C6 150°, N4–C5–C7 146°, C6–C5–C7 64°, C5–C6–C7 63°, C5–C7–C6 53°, C5–C7–O8 121°, C6–C7–O8 122°

{"atoms": ["C", "C", "O", "N", "C", "C", "C", "O", "H", "H", "H", "H", "H", "H", "H"],
 "positions": [[1.234, -0.891, -1.103], [0.721, -1.666, 0.076], [0.96, -2.836, 0.276], [-0.069, -0.971, 0.982], [-0.449, 0.331, 0.881], [-1.11, 1.357, 1.36], [-0.455, 1.542, 0.044], [-1.185, 1.597, -1.163], [1.932, -0.125, -0.769], [0.424, -0.389, -1.629], [1.743, -1.585, -1.762], [-0.397, -1.52, 1.762], [-1.726, 1.787, 2.127], [0.432, 2.151, -0.085], [-2.052, 1.217, -0.995]]}

**C=C[C@@H](S/C=C/C(F)(F)F)c1cccs1**

Angles: C1–C2–C3 123°, C2–C3–S4 111°, C2–C3–C11 113°, S4–C3–C11 107°, C3–S4–C5 101°, S4–C5–C6 123°, C5–C6–C7 122°, C6–C7–F8 113°, C6–C7–F9 111°, C6–C7–F10 112°, F8–C7–F9 107°, F8–C7–F10 107°, F9–C7–F10 106°, C3–C11–C12 127°, C3–C11–S15 122°, C12–C11–S15 111°, C11–C12–C13 113°, C12–C13–C14 112°, C13–C14–S15 112°, C11–S15–C14 92°

{"atoms": ["C", "C", "C", "S", "C", "C", "C", "F", "F", "F", "C", "C", "C", "C", "S", "H", "H", "H", "H", "H", "H", "H", "H", "H"],
 "positions": [[0.676, -2.114, 1.311], [0.05, -1.624, 0.242], [-0.588, -0.272, 0.217], [0.277, 0.845, -0.962], [1.883, 0.83, -0.294], [2.814, 1.729, -0.616], [4.199, 1.648, -0.079], [4.366, 0.641, 0.783], [4.539, 2.777, 0.56], [5.099, 1.483, -1.06], [-2.025, -0.301, -0.198], [-3.1, 0.128, 0.531], [-4.336, -0.056, -0.148], [-4.171, -0.619, -1.38], [-2.522, -0.925, -1.725], [0.744, -1.546, 2.23], [1.124, -3.096, 1.298], [-0.014, -2.199, -0.675], [-0.534, 0.185, 1.206], [2.115, 0.014, 0.378], [2.629, 2.556, -1.286], [-3.003, 0.557, 1.517], [-5.296, 0.219, 0.258], [-4.926, -0.864, -2.107]]}